## Enthalpies of isomers of C13H12ClF3O (calculated, gas phase, 298.15 K, ±1.2 kJ/mol)

isomer: enthalpy above the lowest of these (kJ/mol)
- C=C[C@@H](OC/C=C\Cl)c1ccc(C(F)(F)F)cc1: 0
- C=C[C@@H](OC/C=C/Cl)c1ccc(C(F)(F)F)cc1: 2